Computed tautomers (gas phase, 298.15 K, ±1.4 to 3 kJ/mol):

tautomer A	tautomer B	ΔH (A to B) (kJ/mol)	ΔG (A to B) (kJ/mol)
CC(C)C(=O)C=CC(O)CCl	CC(C)=C(O)C=CC(O)CCl	40	38
CC(=O)N(C)CO	C=C(O)N(C)CO	101	102
COc1c[nH]c(N)n1	COc1c[nH]c(=N)[nH]1	51	53
COc1c[nH]c(N)n1	COc1cnc(N)[nH]1	10	12
O=C(Cc1cccs1)SCOc1ccccc1	OC(=Cc1cccs1)SCOc1ccccc1	56	55